Conformers, calculated (gas phase, atoms numbered as in the SMILES, hydrogens last, ±0.4 kJ/mol)

Cc1cccc2cc(C[C@@H]3CCC[C@@H]4CCOC[C@@H]43)ncc12

conformer  shape                                    ΔE (kJ/mol)
1          C7-C8-C9-C10 -119°; C8-C9-C10-C11 -177°  0.00
2          C7-C8-C9-C10 113°; C8-C9-C10-C11 -65°    2.49
3          C7-C8-C9-C10 83°; C8-C9-C10-C11 -174°    2.52
4          C7-C8-C9-C10 80°; C8-C9-C10-C11 -174°    2.54

Cc1cccc2cc(C[C@@H]3CCC[C@@H]4CCOC[C@H]43)ncc12

conformer  shape                                                                                                                                                    ΔE (kJ/mol)
1          C7-C8-C9-C10 111°; C8-C9-C10-C11 -61°; C9 on C10 equatorial; C15 on C14 equatorial; C18 on C19 equatorial; C13 on C14 equatorial; C10 on C19 equatorial  0.00
2          C7-C8-C9-C10 91°; C8-C9-C10-C11 61°; C9 on C10 equatorial; C15 on C14 equatorial; C18 on C19 equatorial; C13 on C14 equatorial; C10 on C19 equatorial    3.42
3          C7-C8-C9-C10 56°; C8-C9-C10-C11 -155°; C9 on C10 equatorial; C15 on C14 equatorial; C18 on C19 equatorial; C13 on C14 equatorial; C10 on C19 equatorial  6.92
4          C7-C8-C9-C10 114°; C8-C9-C10-C11 -68°                                                                                                                    20.99
5          C7-C8-C9-C10 96°; C8-C9-C10-C11 62°                                                                                                                      25.10

CCO[C@@H]1CN(C)C[C@@H]1C(=O)N[C@H]1[C@H]2CC[C@H]2C[C@@H]1O

conformer  shape                                                                                                                                                                   ΔE (kJ/mol)
1          C1-C2-O3-C4 180°; C2-O3-C4-C5 -171°; C8-C9-C10-O11 59°; C9-C10-N12-C13 -178°; C10-N12-C13-C14 178°; hydrogen bond N12-H···O3 1.89 Å; hydrogen bond O20-H···O11 1.83 Å   0.00
2          C1-C2-O3-C4 -83°; C2-O3-C4-C5 -88°; C8-C9-C10-O11 140°; C9-C10-N12-C13 -171°; C10-N12-C13-C14 -179°; hydrogen bond N12-H···N6 2.14 Å; hydrogen bond O20-H···O11 1.81 Å  1.28
3          C1-C2-O3-C4 -169°; C2-O3-C4-C5 -72°; C8-C9-C10-O11 81°; C9-C10-N12-C13 -179°; C10-N12-C13-C14 179°; hydrogen bond N12-H···O3 1.88 Å; hydrogen bond O20-H···O11 1.82 Å   6.91
4          C1-C2-O3-C4 83°; C2-O3-C4-C5 -164°; C8-C9-C10-O11 143°; C9-C10-N12-C13 -179°; C10-N12-C13-C14 66°; hydrogen bond N12-H···N6 2.08 Å                                      10.64
5          C1-C2-O3-C4 83°; C2-O3-C4-C5 38°; C8-C9-C10-O11 34°; C9-C10-N12-C13 -171°; C10-N12-C13-C14 175°; hydrogen bond N12-H···O3 2.02 Å; hydrogen bond O20-H···O11 1.84 Å      16.04

CCO[C@@H]1CN(C)C[C@H]1C(=O)N[C@@H]1[C@@H]2CC[C@H]2C[C@@H]1O

conformer  shape                                                                                                                                                                    ΔE (kJ/mol)
1          C1-C2-O3-C4 -178°; C2-O3-C4-C5 -73°; C8-C9-C10-O11 -136°; C9-C10-N12-C13 178°; C10-N12-C13-C14 -178°; hydrogen bond N12-H···N6 2.05 Å; hydrogen bond O20-H···O11 1.98 Å  0.00
2          C1-C2-O3-C4 -177°; C2-O3-C4-C5 -80°; C8-C9-C10-O11 3°; C9-C10-N12-C13 -171°; C10-N12-C13-C14 179°; hydrogen bond N12-H···O3 2.24 Å; hydrogen bond O20-H···O11 2.03 Å     0.70
3          C1-C2-O3-C4 -179°; C2-O3-C4-C5 -166°; C8-C9-C10-O11 -142°; C9-C10-N12-C13 180°; C10-N12-C13-C14 89°; hydrogen bond N12-H···N6 2.06 Å; hydrogen bond O20-H···O11 1.82 Å   4.51
4          C1-C2-O3-C4 -173°; C2-O3-C4-C5 -74°; C8-C9-C10-O11 -10°; C9-C10-N12-C13 -178°; C10-N12-C13-C14 -84°; hydrogen bond N12-H···O3 2.21 Å                                     13.09
5          C1-C2-O3-C4 -176°; C2-O3-C4-C5 -76°; C8-C9-C10-O11 19°; C9-C10-N12-C13 -171°; C10-N12-C13-C14 -133°                                                                      18.72

CCO[C@@H]1CN(C)C[C@H]1C(=O)N[C@@H]1[C@H]2CC[C@@H]2C[C@H]1O

conformer  shape                                                                                                                                                                   ΔE (kJ/mol)
1          C1-C2-O3-C4 -177°; C2-O3-C4-C5 -74°; C8-C9-C10-O11 -142°; C9-C10-N12-C13 173°; C10-N12-C13-C14 177°; hydrogen bond N12-H···N6 2.09 Å; hydrogen bond O20-H···O11 1.98 Å  0.00
2          C1-C2-O3-C4 -174°; C2-O3-C4-C5 -72°; C8-C9-C10-O11 -7°; C9-C10-N12-C13 -180°; C10-N12-C13-C14 174°; hydrogen bond N12-H···O3 2.25 Å; hydrogen bond O20-H···O11 2.02 Å   2.21
3          C1-C2-O3-C4 -169°; C2-O3-C4-C5 56°; C8-C9-C10-O11 -9°; C9-C10-N12-C13 178°; C10-N12-C13-C14 177°; hydrogen bond O20-H···O11 2.01 Å                                      10.77

NC(=O)c1cc(S)c(F)o1

conformer  shape                                                    ΔE (kJ/mol)
1          H11-N1-C2-O3 180°; N1-C2-C4-C5 -180°; C5-C6-S7-H14 178°  0.00
2          H11-N1-C2-O3 -2°; N1-C2-C4-C5 179°; C5-C6-S7-H14 -2°     2.33
3          H11-N1-C2-O3 -10°; N1-C2-C4-C5 10°; C5-C6-S7-H14 87°     8.46
4          H11-N1-C2-O3 -1°; N1-C2-C4-C5 -1°; C5-C6-S7-H14 178°     14.56